# Calculated enthalpies of homolysis (isolated molecules, 298.15 K, ±0.5 kcal/mol)

## COC(=O)CC(=O)NCC(C)C

bond,radicals formed,enthalpy of homolysis (kcal/mol)
N-H,COC(=O)CC(=O)[N]CC(C)C + [H],110.5
C-H,[CH2]C(C)CNC(=O)CC(=O)OC + [H],101.8
C-O,C[O] + CC(C)CNC(=O)C[C]=O,101.5
C-N,COC(=O)C[C]=O + CC(C)C[NH],100.3
C-H,[CH2]OC(=O)CC(=O)NCC(C)C + [H],99.9
C-N,COC(=O)CC([NH])=O + [CH2]C(C)C,99.6
C-H,COC(=O)CC(=O)NC[C](C)C + [H],98.0
C-H,COC(=O)CC(=O)N[CH]C(C)C + [H],93.7
C-H,COC(=O)[CH]C(=O)NCC(C)C + [H],92.7
C-C,CO[C]=O + [CH2]C(=O)NCC(C)C,91.2
C-O,[CH3] + CC(C)CNC(=O)CC([O])=O,89.7
C-C,C[CH]CNC(=O)CC(=O)OC + [CH3],89.6
C-C,[CH2]C(=O)OC + CC(C)CN[C]=O,84.9
C-C,[CH2]NC(=O)CC(=O)OC + C[CH]C,82.1

## COC(=O)CC(=O)NCC(N)=O

bond,radicals formed,enthalpy of homolysis (kcal/mol)
N-H,COC(=O)CC(=O)NCC([NH])=O + [H],114.7
N-H,COC(=O)CC(=O)[N]CC(N)=O + [H],110.0
C-O,C[O] + NC(=O)CNC(=O)C[C]=O,102.2
C-N,COC(=O)CC(=O)NC[C]=O + [NH2],101.2
C-H,[CH2]OC(=O)CC(=O)NCC(N)=O + [H],100.2
C-N,COC(=O)C[C]=O + [NH]CC(N)=O,99.5
C-N,COC(=O)CC([NH])=O + [CH2]C(N)=O,96.9
C-H,COC(=O)[CH]C(=O)NCC(N)=O + [H],92.8
C-O,[CH3] + NC(=O)CNC(=O)CC([O])=O,90.9
C-C,CO[C]=O + [CH2]C(=O)NCC(N)=O,90.7
C-H,COC(=O)CC(=O)N[CH]C(N)=O + [H],86.6
C-C,[CH2]C(=O)OC + NC(=O)CN[C]=O,86.0
C-C,[CH2]NC(=O)CC(=O)OC + N[C]=O,82.1

## COC(=O)CC(=O)NCC1CC1

bond,radicals formed,enthalpy of homolysis (kcal/mol)
N-H,COC(=O)CC(=O)[N]CC1CC1 + [H],110.1
C-H,COC(=O)CC(=O)NCC1[CH]C1 + [H],108.9
C-H,COC(=O)CC(=O)NC[C]1CC1 + [H],106.8
C-O,C[O] + O=[C]CC(=O)NCC1CC1,101.5
C-N,COC(=O)C[C]=O + [NH]CC1CC1,100.2
C-H,[CH2]OC(=O)CC(=O)NCC1CC1 + [H],99.9
C-N,COC(=O)CC([NH])=O + [CH2]C1CC1,96.2
C-H,COC(=O)[CH]C(=O)NCC1CC1 + [H],92.7
C-C,[CH2]NC(=O)CC(=O)OC + [CH]1CC1,92.3
C-H,COC(=O)CC(=O)N[CH]C1CC1 + [H],92.0
C-C,CO[C]=O + [CH2]C(=O)NCC1CC1,91.2
C-O,[CH3] + [O]C(=O)CC(=O)NCC1CC1,89.9
C-C,[CH2]C(=O)OC + O=[C]NCC1CC1,84.6

## COC(=O)CC(=O)NCCN

bond,radicals formed,enthalpy of homolysis (kcal/mol)
N-H,COC(=O)CC(=O)[N]CCN + [H],107.7
C-O,C[O] + NCCNC(=O)C[C]=O,100.7
N-H,COC(=O)CC(=O)NCC[NH] + [H],100.1
C-H,[CH2]OC(=O)CC(=O)NCCN + [H],100.0
C-N,COC(=O)CC([NH])=O + [CH2]CN,99.5
C-N,COC(=O)C[C]=O + [NH]CCN,99.4
C-H,COC(=O)[CH]C(=O)NCCN + [H],92.5
C-H,COC(=O)CC(=O)N[CH]CN + [H],92.2
C-H,COC(=O)CC(=O)NC[CH]N + [H],90.5
C-C,CO[C]=O + [CH2]C(=O)NCCN,89.7
C-O,[CH3] + NCCNC(=O)CC([O])=O,89.0
C-N,[CH2]CNC(=O)CC(=O)OC + [NH2],86.9
C-C,[CH2]C(=O)OC + NCCN[C]=O,83.3
C-C,[CH2]NC(=O)CC(=O)OC + [CH2]N,76.2

## COC(=O)CC(=O)NCCc1ccccc1

bond,radicals formed,enthalpy of homolysis (kcal/mol)
C-H,COC(=O)CC(=O)NCCc1[c]cccc1 + [H],112.9
C-H,COC(=O)CC(=O)NCCc1cc[c]cc1 + [H],112.8
C-H,COC(=O)CC(=O)NCCc1c[c]ccc1 + [H],112.7
N-H,COC(=O)CC(=O)[N]CCc1ccccc1 + [H],110.5
C-C,[CH2]CNC(=O)CC(=O)OC + [c]1ccccc1,104.7
C-O,C[O] + O=[C]CC(=O)NCCc1ccccc1,101.5
C-N,COC(=O)C[C]=O + [NH]CCc1ccccc1,101.1
C-N,COC(=O)CC([NH])=O + [CH2]Cc1ccccc1,100.4
C-H,[CH2]OC(=O)CC(=O)NCCc1ccccc1 + [H],100.2
C-H,COC(=O)CC(=O)N[CH]Cc1ccccc1 + [H],93.5
C-H,COC(=O)CC(=O)NC[CH]c1ccccc1 + [H],93.3
C-H,COC(=O)[CH]C(=O)NCCc1ccccc1 + [H],93.2
C-C,CO[C]=O + [CH2]C(=O)NCCc1ccccc1,90.8
C-O,[CH3] + [O]C(=O)CC(=O)NCCc1ccccc1,89.3
C-C,[CH2]C(=O)OC + O=[C]NCCc1ccccc1,84.9
C-C,[CH2]NC(=O)CC(=O)OC + [CH2]c1ccccc1,72.1

## COC(=O)CC(=O)NCF

bond,radicals formed,enthalpy of homolysis (kcal/mol)
N-H,COC(=O)CC(=O)[N]CF + [H],110.7
C-F,[CH2]NC(=O)CC(=O)OC + [F],108.7
C-N,COC(=O)CC([NH])=O + [CH2]F,103.4
C-O,C[O] + O=[C]CC(=O)NCF,102.2
C-H,[CH2]OC(=O)CC(=O)NCF + [H],100.2
C-N,COC(=O)C[C]=O + [NH]CF,98.8
C-H,COC(=O)CC(=O)N[CH]F + [H],98.7
C-H,COC(=O)[CH]C(=O)NCF + [H],93.0
C-O,[CH3] + [O]C(=O)CC(=O)NCF,90.7
C-C,CO[C]=O + [CH2]C(=O)NCF,90.6
C-C,[CH2]C(=O)OC + O=[C]NCF,85.3

## COC(=O)CC(=O)NCNC(C)=O

bond,radicals formed,enthalpy of homolysis (kcal/mol)
N-H,COC(=O)CC(=O)[N]CNC(C)=O + [H],110.1
N-H,COC(=O)CC(=O)NC[N]C(C)=O + [H],109.8
C-N,COC(=O)C[C]=O + CC(=O)NC[NH],101.8
C-O,C[O] + CC(=O)NCNC(=O)C[C]=O,101.5
C-H,[CH2]OC(=O)CC(=O)NCNC(C)=O + [H],100.7
C-N,COC(=O)CC(=O)NC[NH] + C[C]=O,98.8
C-H,[CH2]C(=O)NCNC(=O)CC(=O)OC + [H],98.6
C-N,COC(=O)CC([NH])=O + [CH2]NC(C)=O,95.7
C-H,COC(=O)CC(=O)N[CH]NC(C)=O + [H],94.8
C-H,COC(=O)[CH]C(=O)NCNC(C)=O + [H],92.8
C-N,[CH2]NC(=O)CC(=O)OC + CC([NH])=O,92.4
C-O,[CH3] + CC(=O)NCNC(=O)CC([O])=O,89.9
C-C,CO[C]=O + [CH2]C(=O)NCNC(C)=O,89.8
C-C,COC(=O)CC(=O)NCN[C]=O + [CH3],88.9
C-C,[CH2]C(=O)OC + CC(=O)NCN[C]=O,84.9

## COC(=O)CC(=O)NCS

bond,radicals formed,enthalpy of homolysis (kcal/mol)
N-H,COC(=O)CC(=O)[N]CS + [H],109.7
C-O,C[O] + O=[C]CC(=O)NCS,101.9
C-H,[CH2]OC(=O)CC(=O)NCS + [H],100.1
C-N,COC(=O)C[C]=O + [NH]CS,100.0
C-N,COC(=O)CC([NH])=O + [CH2]S,93.1
C-H,COC(=O)[CH]C(=O)NCS + [H],92.8
C-H,COC(=O)CC(=O)N[CH]S + [H],92.1
C-C,CO[C]=O + [CH2]C(=O)NCS,90.7
C-O,[CH3] + [O]C(=O)CC(=O)NCS,90.4
S-H,COC(=O)CC(=O)NC[S] + [H],88.4
C-C,[CH2]C(=O)OC + O=[C]NCS,85.9
C-S,[CH2]NC(=O)CC(=O)OC + [SH],68.7